Conformers (computed, isolated molecules, atoms numbered as in the SMILES, hydrogens last, ±0.1 kcal/mol)

C#C[C@@]1([C@@H](CN2CC[C@H](C=C)C2)[N+](=O)[O-])C[C@@H](Br)C[C@H]1NC

| conformer | shape | energy above the lowest (kcal/mol) |
| --- | --- | --- |
| 1 | C2-C3-C4-C5 69°; C3-C4-C5-N6 -162°; C4-C5-N6-C7 -76°; C8-C9-C10-C11 -126°; C3-C4-N13-O14 -73° | 0.00 |
| 2 | C2-C3-C4-C5 62°; C3-C4-C5-N6 72°; C4-C5-N6-C7 97°; C8-C9-C10-C11 120°; C3-C4-N13-O14 -29° | 0.74 |
| 3 | C2-C3-C4-C5 -37°; C3-C4-C5-N6 -76°; C4-C5-N6-C7 -75°; C8-C9-C10-C11 123°; C3-C4-N13-O14 -71°; hydrogen bond N21-H···N6 1.99 Å | 0.88 |
| 4 | C2-C3-C4-C5 69°; C3-C4-C5-N6 -162°; C4-C5-N6-C7 166°; C8-C9-C10-C11 120°; C3-C4-N13-O14 -78° | 1.85 |
| 5 | C2-C3-C4-C5 69°; C3-C4-C5-N6 -174°; C4-C5-N6-C7 -84°; C8-C9-C10-C11 8°; C3-C4-N13-O14 -50° | 1.95 |

CC(=O)CC(=S)OCC1CCC1

| conformer | shape | energy above the lowest (kcal/mol) |
| --- | --- | --- |
| 1 | C1-C2-C4-C5 176°; C2-C4-C5-S6 -99°; C4-C5-O7-C8 -171°; C5-O7-C8-C9 83°; O7-C8-C9-C10 65° | 0.00 |
| 2 | C1-C2-C4-C5 -47°; C2-C4-C5-S6 120°; C4-C5-O7-C8 179°; C5-O7-C8-C9 -174°; O7-C8-C9-C10 69° | 0.02 |
| 3 | C1-C2-C4-C5 179°; C2-C4-C5-S6 106°; C4-C5-O7-C8 175°; C5-O7-C8-C9 -173°; O7-C8-C9-C10 54° | 0.11 |
| 4 | C1-C2-C4-C5 -178°; C2-C4-C5-S6 100°; C4-C5-O7-C8 175°; C5-O7-C8-C9 -176°; O7-C8-C9-C10 174° | 0.19 |
| 5 | C1-C2-C4-C5 -178°; C2-C4-C5-S6 -104°; C4-C5-O7-C8 -176°; C5-O7-C8-C9 177°; O7-C8-C9-C10 173° | 0.32 |

CP(C)c1cccc(NCc2ccc(F)nc2)c1

| conformer | shape | energy above the lowest (kcal/mol) |
| --- | --- | --- |
| 1 | C1-P2-C4-C5 -169°; C7-C8-N9-C10 -164°; C8-N9-C10-C11 -78°; N9-C10-C11-C12 -29° | 0.00 |
| 2 | C1-P2-C4-C5 44°; C7-C8-N9-C10 164°; C8-N9-C10-C11 78°; N9-C10-C11-C12 30° | 0.17 |
| 3 | C1-P2-C4-C5 -47°; C7-C8-N9-C10 -20°; C8-N9-C10-C11 81°; N9-C10-C11-C12 30° | 0.42 |
| 4 | C1-P2-C4-C5 50°; C7-C8-N9-C10 -163°; C8-N9-C10-C11 176°; N9-C10-C11-C12 60° | 0.76 |
| 5 | C1-P2-C4-C5 129°; C7-C8-N9-C10 -18°; C8-N9-C10-C11 82°; N9-C10-C11-C12 24° | 0.82 |

N#CCC(=O)[C@@H](O)[C@@H]1CO1

| conformer | shape | energy above the lowest (kcal/mol) |
| --- | --- | --- |
| 1 | C2-C3-C4-O5 115°; C3-C4-C6-O7 -11°; C4-C6-O7-H14 159°; C4-C6-C8-C9 -90°; hydrogen bond O7-H···O10 2.15 Å | 0.00 |
| 2 | C2-C3-C4-O5 127°; C3-C4-C6-O7 173°; C4-C6-O7-H14 6°; C4-C6-C8-C9 138°; hydrogen bond O7-H···O5 2.03 Å | 0.33 |
| 3 | C2-C3-C4-O5 2°; C3-C4-C6-O7 178°; C4-C6-O7-H14 0°; C4-C6-C8-C9 144°; hydrogen bond O7-H···O5 2.01 Å | 0.64 |
| 4 | C2-C3-C4-O5 1°; C3-C4-C6-O7 -7°; C4-C6-O7-H14 163°; C4-C6-C8-C9 -90°; hydrogen bond O7-H···O10 2.19 Å | 1.16 |